Calculated positions (Å) and forces (kJ/mol/Å, ±0.9), one bond to hydrogen stretched or pressed. Atoms in the order of the SMILES, hydrogens last

| molecule | bond | relaxed length (Å) | length (Å) | force on H, away from its neighbour (kJ/mol/Å) | energy above the relaxed shape (kJ/mol) |
| --- | --- | --- | --- | --- | --- |
| P/C=C\c1ccncc1 | P1–H10 | 1.412 | 1.552 | -202.8 | 16.1 |

**P/C=C\c1ccncc1**

17
positions, forces
P -1.669 1.891 1.527 -184.1 56.0 -37.3
C -1.054 2.078 -0.173 -5.6 2.5 -0.2
C -0.232 1.283 -0.875 0.8 -2.5 -1.2
C 0.348 0.006 -0.445 -1.1 2.0 1.1
C 0.725 -0.261 0.872 -0.5 -3.1 -1.9
C 1.263 -1.504 1.184 0.4 0.7 1.0
N 1.450 -2.483 0.297 0.2 0.0 0.9
C 1.102 -2.218 -0.966 -1.4 3.3 -0.6
C 0.566 -1.007 -1.380 1.4 -3.7 -1.2
H -3.139 2.276 1.209 191.5 -54.3 39.2
H -1.900 0.499 1.518 -3.3 -1.4 -2.6
H -1.379 2.994 -0.654 1.0 -0.6 1.1
H 0.010 1.581 -1.889 0.4 -0.1 0.8
H 0.639 0.490 1.643 0.0 1.8 1.3
H 1.566 -1.721 2.201 -0.1 -0.3 0.1
H 1.263 -3.014 -1.680 0.3 -0.6 -0.7
H 0.309 -0.856 -2.420 0.1 0.4 -0.1